## Computed conformers of COC(=O)CSSCc1ccc([N+](=O)[O-])cc1 (isolated molecules, atoms numbered as in the SMILES, hydrogens last, from a machine-learned potential, ±0.4 kJ/mol)

conformer	shape	ΔE (kJ/mol)
1	C1-O2-C3-O4 -1°; O2-C3-C5-S6 -94°; C3-C5-S6-S7 -92°; C5-S6-S7-C8 84°; S6-S7-C8-C9 51°	0.00
2	C1-O2-C3-O4 -2°; O2-C3-C5-S6 -95°; C3-C5-S6-S7 -93°; C5-S6-S7-C8 84°; S6-S7-C8-C9 53°	0.08
3	C1-O2-C3-O4 1°; O2-C3-C5-S6 -170°; C3-C5-S6-S7 144°; C5-S6-S7-C8 -91°; S6-S7-C8-C9 59°	0.12
4	C1-O2-C3-O4 -1°; O2-C3-C5-S6 170°; C3-C5-S6-S7 -73°; C5-S6-S7-C8 94°; S6-S7-C8-C9 59°	0.52
5	C1-O2-C3-O4 -2°; O2-C3-C5-S6 -64°; C3-C5-S6-S7 -45°; C5-S6-S7-C8 -88°; S6-S7-C8-C9 56°	1.85